# Proton affinities of N#Cc1ncccc1C(F)(F)F, computed (gas phase, 298.15 K, from a machine-learned potential, ±0.02 eV)

| ion formed | atom | proton affinity (eV) |
| --- | --- | --- |
| N#Cc1[nH+]cccc1C(F)(F)F | N | 8.720 |
| [NH+]#Cc1ncccc1C(F)(F)F | N | 8.143 |